## Conformers (calculated, isolated molecules, atoms numbered as in the SMILES, hydrogens last, ±0.4 kJ/mol)

### OCC[C@@H]1CCNCNC1

{"conformer": "1", "shape": "H11-O1-C2-C3 -60°; O1-C2-C3-C4 68°; C2-C3-C4-C5 73°; hydrogen bond O1-H···N9 1.84 Å", "relative_energy_kj_per_mol": 0.00}
{"conformer": "2", "shape": "H11-O1-C2-C3 63°; O1-C2-C3-C4 54°; C2-C3-C4-C5 -180°", "relative_energy_kj_per_mol": 5.32}
{"conformer": "3", "shape": "H11-O1-C2-C3 -179°; O1-C2-C3-C4 180°; C2-C3-C4-C5 -74°", "relative_energy_kj_per_mol": 7.05}
{"conformer": "4", "shape": "H11-O1-C2-C3 -179°; O1-C2-C3-C4 -60°; C2-C3-C4-C5 -61°", "relative_energy_kj_per_mol": 8.95}
{"conformer": "5", "shape": "H11-O1-C2-C3 -59°; O1-C2-C3-C4 -55°; C2-C3-C4-C5 -57°", "relative_energy_kj_per_mol": 11.20}

### OCC[C@@H]1CCNN1

{"conformer": "1", "shape": "H9-O1-C2-C3 53°; O1-C2-C3-C4 -66°; C2-C3-C4-C5 -177°", "relative_energy_kj_per_mol": 0.00}
{"conformer": "2", "shape": "H9-O1-C2-C3 38°; O1-C2-C3-C4 -69°; C2-C3-C4-C5 -179°", "relative_energy_kj_per_mol": 10.33}
{"conformer": "3", "shape": "H9-O1-C2-C3 53°; O1-C2-C3-C4 -66°; C2-C3-C4-C5 -177°", "relative_energy_kj_per_mol": 11.31}
{"conformer": "4", "shape": "H9-O1-C2-C3 177°; O1-C2-C3-C4 66°; C2-C3-C4-C5 -73°", "relative_energy_kj_per_mol": 14.98}
{"conformer": "5", "shape": "H9-O1-C2-C3 63°; O1-C2-C3-C4 71°; C2-C3-C4-C5 60°; hydrogen bond N8-H···O1 2.13 Å", "relative_energy_kj_per_mol": 15.63}

### OCC[C@@H]1CCO[C@@H](SCN2CNC[C@H](C/C=N\O)C2)O1

{"conformer": "1", "shape": "H22-O1-C2-C3 173°; O1-C2-C3-C4 60°; C2-C3-C4-C5 176°; O7-C8-S9-C10 172°; C8-S9-C10-N11 61°; C3 on C4 equatorial; S9 on C8 axial; C10 on N11 equatorial; C16 on C15 equatorial", "relative_energy_kj_per_mol": 0.00}
{"conformer": "2", "shape": "H22-O1-C2-C3 -62°; O1-C2-C3-C4 178°; C2-C3-C4-C5 60°; O7-C8-S9-C10 -160°; C8-S9-C10-N11 -108°; C3 on C4 equatorial; S9 on C8 axial; C10 on N11 equatorial; C16 on C15 equatorial", "relative_energy_kj_per_mol": 10.90}
{"conformer": "3", "shape": "H22-O1-C2-C3 -175°; O1-C2-C3-C4 -180°; C2-C3-C4-C5 63°; O7-C8-S9-C10 -43°; C8-S9-C10-N11 -91°; C3 on C4 equatorial; S9 on C8 axial; C10 on N11 equatorial; C16 on C15 equatorial", "relative_energy_kj_per_mol": 13.01}
{"conformer": "4", "shape": "H22-O1-C2-C3 -63°; O1-C2-C3-C4 85°; C2-C3-C4-C5 -60°; O7-C8-S9-C10 167°; C8-S9-C10-N11 90°; C3 on C4 equatorial; S9 on C8 axial; C10 on N11 equatorial; C16 on C15 equatorial", "relative_energy_kj_per_mol": 16.95}
{"conformer": "5", "shape": "H22-O1-C2-C3 -78°; O1-C2-C3-C4 53°; C2-C3-C4-C5 171°; O7-C8-S9-C10 -75°; C8-S9-C10-N11 -68°", "relative_energy_kj_per_mol": 22.69}

### OCC[C@@H]1CCO[C@H](SCN2CNC[C@@H](C/C=N\O)C2)O1

{"conformer": "1", "shape": "H22-O1-C2-C3 173°; O1-C2-C3-C4 60°; C2-C3-C4-C5 -177°; O7-C8-S9-C10 -174°; C8-S9-C10-N11 -58°; hydrogen bond O1-H···O19 1.95 Å", "relative_energy_kj_per_mol": 0.00}
{"conformer": "2", "shape": "H22-O1-C2-C3 47°; O1-C2-C3-C4 -75°; C2-C3-C4-C5 180°; O7-C8-S9-C10 68°; C8-S9-C10-N11 -167°; hydrogen bond O1-H···O21 2.03 Å", "relative_energy_kj_per_mol": 3.09}
{"conformer": "3", "shape": "H22-O1-C2-C3 68°; O1-C2-C3-C4 179°; C2-C3-C4-C5 -175°; O7-C8-S9-C10 65°; C8-S9-C10-N11 66°", "relative_energy_kj_per_mol": 10.75}
{"conformer": "4", "shape": "H22-O1-C2-C3 -50°; O1-C2-C3-C4 77°; C2-C3-C4-C5 75°; O7-C8-S9-C10 -57°; C8-S9-C10-N11 174°; hydrogen bond O1-H···O21 1.98 Å", "relative_energy_kj_per_mol": 14.75}
{"conformer": "5", "shape": "H22-O1-C2-C3 69°; O1-C2-C3-C4 62°; C2-C3-C4-C5 -174°; O7-C8-S9-C10 -178°; C8-S9-C10-N11 -169°", "relative_energy_kj_per_mol": 15.90}